# Calculated conformers of O=C[C@@H](/C=C\c1ccncc1)c1cccs1 (isolated molecules, atoms numbered as in the SMILES, hydrogens last, ±0.4 kJ/mol)

| conformer | shape | energy above the lowest (kJ/mol) |
| --- | --- | --- |
| 1 | O1-C2-C3-C4 -2°; C2-C3-C4-C5 -137°; C4-C5-C6-C7 138°; C2-C3-C12-C13 94° | 0.0 |
| 2 | O1-C2-C3-C4 -5°; C2-C3-C4-C5 -130°; C4-C5-C6-C7 136°; C2-C3-C12-C13 -66° | 1.7 |
| 3 | O1-C2-C3-C4 5°; C2-C3-C4-C5 -106°; C4-C5-C6-C7 47°; C2-C3-C12-C13 -50° | 3.2 |
| 4 | O1-C2-C3-C4 -1°; C2-C3-C4-C5 179°; C4-C5-C6-C7 -106°; C2-C3-C12-C13 -71° | 5.3 |